Calculated tautomeric equilibria (isolated molecules, 298.15 K, machine-learned potential, ±0.4 kcal/mol):

{"tautomer_a": "CC(CO)CC[N+](=O)[O-]", "tautomer_b": "CC(CO)CC=[N+]([O-])O", "delta_h_a_to_b_kcal_per_mol": 8.5, "delta_g_a_to_b_kcal_per_mol": 9.4, "b_at_equilibrium": "<1"}